## Geometry and vibrations, computed (gas phase, Å, at the energy minimum)

### COCCN(C=O)C[Si](C)(C)C, C8H19NO2Si

Vibrational wavenumbers, cm⁻¹: 52, 56, 64, 104, 122, 125, 146, 151, 158, 171, 176, 190, 214, 215, 233, 245, 274, 319, 346, 392, 413, 544, 605, 645, 678, 683, 700, 705, 714, 774, 808, 857, 867, 870, 878, 910, 989, 1019, 1050, 1110, 1168, 1188, 1198, 1220, 1264, 1273, 1280, 1281, 1288, 1296, 1323, 1400, 1421, 1430, 1445, 1456, 1463, 1464, 1467, 1472, 1473, 1481, 1483, 1492, 1499, 1510, 1523, 1730, 2975, 2981, 2999, 3015, 3023, 3024, 3026, 3031, 3048, 3057, 3099, 3102, 3104, 3111, 3113, 3116, 3128, 3130, 3142
Zero-point energy: 698.5 kJ/mol
Entropy at 298.15 K (vibrations below 60 cm^-1 counted as 60): 541.0 J/(mol K)
Rotational constants (GHz): 0.936, 0.691, 0.477

31
COCCN(C=O)C[Si](C)(C)C C8H19NO2Si
C -2.77 1.14 -1.00
O -2.13 0.27 -0.09
C -2.02 0.85 1.19
C -1.32 -0.13 2.11
N 0.05 -0.40 1.75
C 1.08 0.15 2.43
O 2.25 -0.02 2.15
C 0.36 -1.31 0.64
Si 1.25 -0.52 -0.85
C 0.34 -1.11 -2.38
C 1.17 1.34 -0.76
C 3.02 -1.11 -0.92
H -2.22 2.07 -1.11
H -3.79 1.37 -0.66
H -2.82 0.63 -1.96
H -3.02 1.07 1.59
H -1.46 1.79 1.14
H -1.33 0.29 3.12
H -1.87 -1.07 2.14
H 0.75 0.78 3.27
H -0.58 -1.74 0.31
H 0.99 -2.12 1.04
H 0.79 -0.72 -3.29
H 0.36 -2.20 -2.45
H -0.71 -0.80 -2.35
H 0.14 1.69 -0.73
H 1.65 1.78 -1.64
H 1.69 1.71 0.13
H 3.53 -0.70 -1.79
H 3.07 -2.19 -0.99
H 3.54 -0.80 -0.02

### C[C@@H]1CCCN(C(=O)Oc2nscc2/N=C/c2ccccc2)C1, C17H19N3O2S

Vibrational wavenumbers, cm⁻¹: 15, 32, 43, 53, 63, 70, 88, 105, 117, 148, 172, 218, 225, 232, 257, 273, 296, 309, 342, 369, 402, 411, 422, 433, 455, 478, 499, 527, 541, 566, 591, 621, 626, 668, 696, 704, 742, 768, 772, 788, 805, 818, 858, 860, 862, 865, 889, 897, 899, 911, 939, 964, 990, 995, 997, 1005, 1012, 1017, 1045, 1046, 1071, 1098, 1124, 1159, 1164, 1174, 1177, 1185, 1191, 1213, 1248, 1252, 1258, 1285, 1323, 1329, 1334, 1342, 1350, 1382, 1384, 1389, 1399, 1412, 1413, 1422, 1448, 1480, 1484, 1489, 1494, 1496, 1504, 1505, 1514, 1532, 1587, 1628, 1651, 1682, 1785, 3001, 3024, 3027, 3032, 3042, 3046, 3046, 3064, 3087, 3098, 3108, 3138, 3160, 3175, 3183, 3195, 3204, 3210, 3243
Zero-point energy: 892.7 kJ/mol
Entropy at 298.15 K (vibrations below 60 cm^-1 counted as 60): 619.5 J/(mol K)
Rotational constants (GHz): 0.333, 0.198, 0.142

42
C[C@@H]1CCCN(C(=O)Oc2nscc2/N=C/c2ccccc2)C1 C17H19N3O2S
C -0.74 -3.06 0.59
C -0.02 -1.97 -0.19
C -0.54 -1.87 -1.63
C 0.23 -0.84 -2.45
C 1.73 -1.10 -2.37
N 2.16 -1.17 -0.97
C 2.50 -0.06 -0.28
O 2.54 0.06 0.92
O 2.87 0.97 -1.13
C 2.89 2.20 -0.55
N 3.98 2.91 -0.58
S 3.67 4.37 0.11
C 2.04 4.04 0.48
C 1.73 2.78 0.04
N 0.50 2.13 0.06
C -0.13 2.08 1.17
C -1.44 1.43 1.29
C -2.15 1.00 0.17
C -3.36 0.35 0.32
C -3.88 0.13 1.60
C -3.19 0.57 2.72
C -1.97 1.22 2.56
C 1.49 -2.21 -0.21
H -0.38 -3.11 1.61
H -1.81 -2.86 0.62
H -0.59 -4.03 0.12
H -0.18 -1.01 0.30
H -0.44 -2.85 -2.10
H -1.60 -1.63 -1.62
H -0.09 -0.85 -3.49
H 0.05 0.17 -2.05
H 2.31 -0.34 -2.89
H 1.97 -2.07 -2.82
H 1.39 4.76 0.94
H 0.30 2.50 2.08
H -1.73 1.17 -0.81
H -3.91 0.01 -0.55
H -4.83 -0.37 1.72
H -3.59 0.40 3.71
H -1.42 1.56 3.43
H 1.90 -2.22 0.80
H 1.71 -3.17 -0.69

### C=C[C@@H](O/C=C/c1ccco1)[C@@H]1CO1, C11H12O3

Vibrational wavenumbers, cm⁻¹: 28, 32, 56, 87, 98, 107, 155, 196, 204, 284, 321, 336, 376, 389, 462, 542, 603, 610, 662, 682, 738, 789, 800, 842, 858, 874, 881, 899, 931, 941, 947, 955, 1005, 1020, 1030, 1037, 1095, 1101, 1149, 1156, 1165, 1178, 1184, 1200, 1236, 1276, 1286, 1289, 1309, 1320, 1338, 1372, 1424, 1448, 1457, 1533, 1540, 1613, 1698, 1724, 2998, 3116, 3142, 3161, 3166, 3177, 3202, 3214, 3258, 3258, 3269, 3293
Zero-point energy: 545.0 kJ/mol
Entropy at 298.15 K (vibrations below 60 cm^-1 counted as 60): 488.6 J/(mol K)
Rotational constants (GHz): 1.417, 0.303, 0.265

26
C=C[C@@H](O/C=C/c1ccco1)[C@@H]1CO1 C11H12O3
C -1.75 0.35 -3.69
C -1.99 1.17 -2.66
C -1.35 1.04 -1.31
O -0.41 -0.03 -1.33
C -0.06 -0.49 -0.10
C 1.08 -1.16 0.08
C 1.46 -1.74 1.35
C 2.57 -2.44 1.73
C 2.38 -2.76 3.12
C 1.19 -2.23 3.47
O 0.61 -1.61 2.40
C -0.64 2.32 -0.94
C -0.67 2.82 0.43
O -1.51 3.39 -0.58
H -2.25 0.51 -4.64
H -1.07 -0.48 -3.60
H -2.67 2.00 -2.75
H -2.12 0.85 -0.56
H -0.77 -0.33 0.70
H 1.77 -1.29 -0.74
H 3.40 -2.69 1.10
H 3.05 -3.31 3.76
H 0.63 -2.22 4.38
H 0.18 2.60 -1.59
H 0.13 3.47 0.78
H -1.19 2.26 1.19

### C=C[C@@H](O/C=C\c1ccco1)[C@H]1CO1, C11H12O3

Vibrational wavenumbers, cm⁻¹: 22, 40, 70, 89, 90, 98, 178, 199, 212, 278, 321, 346, 376, 488, 514, 581, 608, 624, 645, 683, 739, 755, 798, 817, 860, 873, 877, 900, 921, 946, 958, 959, 993, 1012, 1024, 1030, 1099, 1104, 1116, 1152, 1158, 1168, 1175, 1192, 1228, 1260, 1277, 1286, 1290, 1324, 1363, 1407, 1445, 1452, 1457, 1534, 1538, 1618, 1698, 1708, 3000, 3113, 3149, 3158, 3170, 3196, 3210, 3222, 3260, 3261, 3288, 3294
Zero-point energy: 546.1 kJ/mol
Entropy at 298.15 K (vibrations below 60 cm^-1 counted as 60): 484.1 J/(mol K)
Rotational constants (GHz): 1.409, 0.348, 0.294

26
C=C[C@@H](O/C=C\c1ccco1)[C@H]1CO1 C11H12O3
C -0.65 2.36 -1.44
C -1.70 1.56 -1.24
C -1.63 0.18 -0.67
O -0.29 -0.11 -0.31
C -0.03 -1.43 -0.10
C 1.19 -1.85 0.27
C 2.33 -1.01 0.49
C 2.56 0.34 0.51
C 3.95 0.52 0.80
C 4.46 -0.73 0.94
O 3.50 -1.67 0.76
C -2.55 0.06 0.51
C -3.95 -0.31 0.33
O -3.01 -1.26 0.82
H 0.35 2.03 -1.21
H -0.78 3.35 -1.86
H -2.70 1.90 -1.50
H -1.97 -0.54 -1.43
H -0.86 -2.11 -0.23
H 1.33 -2.91 0.40
H 1.82 1.10 0.35
H 4.48 1.44 0.90
H 5.45 -1.10 1.16
H -2.27 0.65 1.38
H -4.69 0.02 1.04
H -4.32 -0.50 -0.68